# Calculated reaction energies (isolated molecules, 298.15 K, from a machine-learned potential, ±3 kJ/mol)

| reaction | type | heat of reaction (kJ/mol) | ΔG (kJ/mol) |
| --- | --- | --- | --- |
| COCNC(=O)OCCO + methane (C) -> CCOC(=O)NCOC + methanol (CO) | exchange of groups with methane | 26 | 16 |